# Isomers, computed (isolated molecules, 298.15 K)

## C3H6BFO3 (±0.18 kcal/mol)

isomer: enthalpy above the lowest of these (kcal/mol)
- OB(O)/C=C\[C@@H](O)F: 0.0
- OB(O)/C=C/[C@@H](O)F: 0.4

## C5H11NO (±0.3 kcal/mol)

- N[C@@H]1CCCCO1: 0.0
- C=CN(C)CCO: 24.5
- C/C=N/CCOC: 24.9
- C=C[C@@H](O)N(C)C: 25.3

## C13H11N9OS (±1 kcal/mol)

- c1ncc2ccc(SCCc3nnoc3Cc3nn[nH]n3)nc2n1: 0.0
- CSc1ccc(/N=C/c2cc(CC(=O)c3nnn[nH]3)cnn2)nn1: 33.6

## C9H9NO2 (±0.2 kcal/mol)

- Cc1ccc(/C=C/[N+](=O)[O-])cc1: 0.0
- Cc1ccc(/C=C\[N+](=O)[O-])cc1: 5.7

## C9H17NO2 (±0.5 kcal/mol)

- CC(=O)CCN(C=O)CC(C)C: 0.0
- O=CN(CCCO)CC1CCC1: 27.3
- CC(C)(C)CN(C=O)C[C@@H]1CO1: 29.5

## C12H17NO (±0.6 kcal/mol)

- NC[C@@H]1CC[C@H](Oc2ccccc2)C1: 0.0
- COc1ccc([C@@H]2CC[C@H](N)C2)cc1: 1.4
- COC[C@@H]1CC[C@H](c2ccncc2)C1: 6.3
- Nc1ccc([C@@H]2CC[C@H]2CCO)cc1: 8.2
- COC[C@@H]1CC[C@H]1c1ccc(N)cc1: 18.0
- CN(C)[C@@H]1CC[C@H]1Oc1ccccc1: 25.9

## C10H15N5O4S2 (±0.3 kcal/mol)

- N[C@@H](N1CCC[C@@H]2C[C@H](C=O)S[C@@H]21)S(=O)(=O)c1nnon1: 0.0
- N[C@@H](N1CCC[C@@H]2C[C@@H](C=O)S[C@@H]21)S(=O)(=O)c1nnon1: 1.5
- N[C@@H](N1CCC[C@@H]2C[C@H](C=O)S[C@H]21)S(=O)(=O)c1nnon1: 2.3
- N[C@@H](N1CCC[C@@H]2C[C@@H](C=O)S[C@H]21)S(=O)(=O)c1nnon1: 2.8

## C9H8F3NO (±0.6 kcal/mol)

- Cc1ccccc1C(=O)NC(F)(F)F: 0.0
- CCc1cc(C(F)(F)F)cc(C=O)n1: 16.0
- O=C[C@@H](Cc1ccncc1)C(F)(F)F: 21.6
- O[C@@H](/C=C/C(F)(F)F)c1ccncc1: 31.6
- Cc1cccc(C(F)(F)F)c1/C=N/O: 47.3
- O/N=C(\Cc1ccc(F)cc1)C(F)F: 58.3